Distorted molecules, calculated positions (pm) and forces (nN, ±0.014). Atoms in the order of the SMILES, hydrogens last

## CC(=O)N/C=C/C(=O)OO

Energy above the relaxed shape: 52 zJ

atom  x (pm)  y (pm)  z (pm)  Fx (nN)  Fy (nN)  Fz (nN)
C1    124.8   50.6    322.5   1.523    -1.358   -1.257
C2    140.7   33.3    171.0   -6.537   1.034    4.979
O3    239.8   37.9    111.4   6.697    0.020    -3.219
N4    19.0    18.2    109.2   -3.479   -0.939   -1.886
C5    8.6     -2.1    -28.9   3.309    0.529    1.671
C6    -103.4  -21.1   -96.0   -2.227   0.358    0.811
C7    -98.0   -36.7   -238.0  0.939    -0.661   -2.957
O8    0.5     -36.6   -310.9  -1.246   0.128    1.102
O9    -222.6  -57.1   -289.3  0.239    0.105    -0.460
O10   -214.2  -73.0   -434.2  -2.102   -0.034   1.450
H11   28.6    76.3    359.2   -1.400   0.735    -0.170
H12   199.0   119.4   356.1   0.661    0.816    0.400
H13   147.6   -45.1   366.4   0.411    -0.727   0.391
H14   -68.2   13.2    164.3   1.741    0.160    -0.787
H15   106.5   0.1     -80.8   -1.221   -0.097   0.623
H16   -201.9  -17.7   -49.9   0.374    -0.214   -0.083
H17   -119.6  -65.1   -442.2  2.316    0.141    -0.609

Bond to hydrogen, length, relaxed length, force on H away from its neighbour:
C1–H11 106.1 108.8 1.388
C1–H12 106.6 108.5 1.113
C1–H13 107.7 108.9 0.892
N4–H14 103.3 100.5 -1.898
C5–H15 110.8 108.2 -1.372
C6–H16 108.8 108.0 -0.380
O10–H17 95.3 98.2 2.363

## C=C(CC)CO/C=C/C

Energy above the relaxed shape: 262 zJ

atom  x (pm)  y (pm)  z (pm)  Fx (nN)  Fy (nN)  Fz (nN)
C1    -45.8   -168.2  247.2   -3.195   -3.602   5.571
C2    11.4    -137.8  137.9   2.031    4.767    -7.219
C3    130.6   -202.4  78.9    2.805    2.906    -2.574
C4    119.0   -246.9  -72.9   -7.894   0.526    7.052
C5    -40.2   -11.6   59.2    -2.403   -5.127   -0.435
O6    68.1    70.3    28.9    -1.992   2.548    -0.342
C7    25.2    185.4   -40.5   7.117    -1.911   0.945
C8    -91.0   210.5   -92.2   -1.738   6.509    -2.310
C9    -103.4  354.3   -172.5  -5.585   -7.240   2.259
H10   -14.1   -257.0  304.4   -0.373   0.885    -0.343
H11   -139.4  -121.5  275.2   0.372    0.316    0.600
H12   217.0   -126.6  87.9    -1.850   -1.678   -0.406
H13   159.0   -284.2  136.6   0.717    -2.423   1.691
H14   89.3    -163.4  -126.0  -0.210   2.525    -2.431
H15   31.0    -317.2  -74.6   1.482    0.671    -0.400
H16   201.0   -292.7  -102.9  5.916    -2.940   -2.468
H17   -124.1  30.0    122.9   1.758    0.424    -1.343
H18   -88.7   -50.9   -40.8   1.154    1.308    2.651
H19   120.3   244.1   -61.3   -2.598   -0.802   0.446
H20   -182.0  159.5   -72.9   -0.646   -0.787   -0.001
H21   -141.1  322.0   -268.3  0.185    0.565    -0.933
H22   -183.1  413.2   -127.2  0.448    0.171    0.216
H23   -15.3   402.8   -178.7  4.502    2.390    -0.224

Bond to hydrogen, length, relaxed length, force on H away from its neighbour:
C1–H10 110.3 108.2 -0.998
C1–H11 108.3 108.1 -0.030
C3–H12 115.3 109.1 -2.521
C3–H13 104.1 109.1 3.038
C4–H14 103.3 108.9 3.351
C4–H15 112.6 109.1 -1.570
C4–H16 98.6 108.8 7.037
C5–H17 113.3 109.2 -1.902
C5–H18 117.9 109.6 -3.160
C7–H19 113.7 108.3 -2.669
C8–H20 106.1 108.2 0.932
C9–H21 107.9 109.1 0.595
C9–H22 109.0 109.1 -0.145
C9–H23 100.8 108.9 5.101

## C#CCC=C=C

Energy above the relaxed shape: 30 zJ

atom  x (pm)  y (pm)  z (pm)  Fx (nN)  Fy (nN)  Fz (nN)
C1    230.8   2.1     201.1   3.866    2.225    4.677
C2    161.1   -33.5   112.9   -2.925   -2.118   -2.724
C3    70.9    -87.6   12.5    -0.078   2.264    -3.350
C4    -70.8   -28.8   21.4    1.943    -0.853   0.965
C5    -127.8  38.9    -73.0   -0.692   0.487    -0.877
C6    -188.3  103.9   -169.0  0.674    2.466    -0.033
H7    296.0   38.2    280.7   -1.036   -0.571   -1.306
H8    63.8    -194.5  14.3    0.244    -0.948   0.526
H9    114.4   -61.4   -89.5   -0.988   -0.539   1.807
H10   -119.1  -44.7   116.2   -0.467   0.066    0.261
H11   -247.4  53.0    -242.7  -0.275   -0.249   -0.274
H12   -176.6  215.5   -180.0  -0.264   -2.228   0.325

Bond to hydrogen, length, relaxed length, force on H away from its neighbour:
C1–H7 109.0 106.2 -1.762
C3–H8 107.2 109.2 0.938
C3–H9 113.9 108.8 -2.119
C4–H10 107.6 108.4 0.430
C6–H11 107.3 108.1 0.458
C6–H12 112.7 108.2 -2.264